## Reaction thermochemistry, calculated (isolated molecules, 298.15 K, machine-learned potential, ±0.6 kcal/mol)

reaction                                                           ΔH (kcal/mol)
[N-]=[N+]=NCCCCCO + C = CCCCCN=[N+]=[N-] + CO                      5.7
[N-]=[N+]=NCCCCCO = C=CCCCN=[N+]=[N-] + O                          8.0
[N-]=[N+]=NCCCCCO + [H][H] = NCCCCCO + N#N                         -76.9
[N-]=[N+]=NCCCCCO + ClCl = [N-]=[N+]=NCC(Cl)CCCO + Cl              -31.0
[N-]=[N+]=NCCCCCO = [N-]=[N+]=NCCCCC=O + [H][H]                    16.2
[N-]=[N+]=NCCCCCO + C#C = OCCCCCn1ccnn1                            -67.4
[N-]=[N+]=NCCCCCO + C = CCCCN=[N+]=[N-] + CCO                      2.7
[N-]=[N+]=NCCCCCO + ClCl = [N-]=[N+]=NC(Cl)CCCCO + Cl              -31.1
O=C(O)CC1CCC1 + CN = CNC(=O)CC1CCC1 + O                            -5.8
O=C(O)CC1CCC1 + ClCl = O=C(O)CC1CCC1Cl + Cl                        -32.6
O=C(O)CC1CCC1 + [H][H] = CCC(C)CC(=O)O                             -35.0
O=C(O)CC1CCC1 + CO = COC(=O)CC1CCC1 + O                            -4.8
O=C(O)CC1CCC1 + C = CCC1CCC1 + O=CO                                10.0
O=C(O)CC1CCC1 + C = CC(=O)O + CC1CCC1                              2.7
O=C(O)CC1CCC1 = CC1CCC1 + O=C=O                                    -6.3
O=C(O)CC1CCC1 + ClCl = O=C(O)CC1CC(Cl)C1 + Cl                      -32.2
c1ccc2c(c1)OCS2 + ClCl = ClC1Oc2ccccc2S1 + Cl                      -31.4
c1ccc2c(c1)OCS2 + OO = O=S1COc2ccccc21 + O                         -48.8
C#CC1CC1S(N)(=O)=O + ClCl = C#CC1C(Cl)C1S(N)(=O)=O + Cl            -24.8
C#CC1CC1S(N)(=O)=O + [H][H] = C#CC(C)CS(N)(=O)=O                   -35.0
C#CC1CC1S(N)(=O)=O + C = C#C + CC1CC1S(N)(=O)=O                    5.6
C#CC1CC1S(N)(=O)=O + [H][H] = C=CC1CC1S(N)(=O)=O                   -40.8
C#CC1CC1S(N)(=O)=O + ClCl = C#CC1(Cl)CC1S(N)(=O)=O + Cl            -23.2
C#CC1CC1S(N)(=O)=O + [H][H] = C#CCCCS(N)(=O)=O                     -35.8
CC(=O)Nc1nncs1 + C = CC + O=CNc1nncs1                              9.8
CC(=O)Nc1nncs1 + ClCl = CC(=O)Nc1nnc(Cl)s1 + Cl                    -25.9
CC(=O)Nc1nncs1 + O = CC(=O)O + Nc1nncs1                            2.7
CC(=O)Nc1nncs1 + O[N+](=O)[O-] = CC(=O)Nc1nnc([N+](=O)[O-])s1 + O  -21.5
CC(=O)Nc1nncs1 + ClCl = O=C(CCl)Nc1nncs1 + Cl                      -25.5
O=C(O)C=CC1CO1 + CO = COC(=O)C=CC1CO1 + O                          -5.3
O=C(O)C=CC1CO1 + ClCl = O=C(O)C=CC1(Cl)CO1 + Cl                    -29.6
O=C(O)C=CC1CO1 = C=CC1CO1 + O=C=O                                  -4.8
O=C(O)C=CC1CO1 + O = O=C(O)C(O)CC1CO1                              -9.8
O=C(O)C=CC1CO1 + C = CC=CC1CO1 + O=CO                              9.8
O=C(O)C=CC1CO1 + [H][H] = O=C(O)CCC1CO1                            -28.9
O=C(O)C=CC1CO1 + Cl = O=C(O)C(Cl)CC1CO1                            -10.0
O=C(O)C=CC1CO1 + C = C=CC(=O)O + CC1CO1                            4.9
C=C(C)c1ccco1 + ClCl = C=C(CCl)c1ccco1 + Cl                        -26.4
C=C(C)c1ccco1 + O[N+](=O)[O-] = C=C(C)c1ccc([N+](=O)[O-])o1 + O    -26.0
C=C(C)c1ccco1 + [H][H] = CC(C)c1ccco1                              -25.3
C=C(C)c1ccco1 + Cl = CC(C)(Cl)c1ccco1                              -12.1
C=C(C)c1ccco1 + O[N+](=O)[O-] = C=C(C)c1occc1[N+](=O)[O-] + O      -23.5
C=C(C)c1ccco1 + Br = CC(CBr)c1ccco1                                -11.8
C=C(C)c1ccco1 + ClCl = C=C(C)c1ccc(Cl)o1 + Cl                      -26.7
C=C(C)c1ccco1 + BrBr = CC(Br)(CBr)c1ccco1                          -24.9
CCOc1cnco1 + C = CC + COc1cnco1                                    6.1
CCOc1cnco1 + O[N+](=O)[O-] = CCOc1ocnc1[N+](=O)[O-] + O            -23.9
CCOc1cnco1 + ClCl = CC(Cl)Oc1cnco1 + Cl                            -30.9
CCOc1cnco1 + ClCl = ClCCOc1cnco1 + Cl                              -26.1
CCOc1cnco1 + O[N+](=O)[O-] = CCOc1cnc([N+](=O)[O-])o1 + O          -20.5
CCOc1cnco1 + ClCl = CCOc1ocnc1Cl + Cl                              -24.2
CCOc1cnco1 + ClCl = CCOc1cnc(Cl)o1 + Cl                            -25.6
COc1nc(S)no1 + ClCl = Sc1noc(OCCl)n1 + Cl                          -26.9
NCC1CCN(CO)C1 + C = CC1CCN(CO)C1 + CN                              5.0
NCC1CCN(CO)C1 + ClCl = NCC1CC(Cl)N(CO)C1 + Cl                      -36.2
NCC1CCN(CO)C1 + ClCl = NCC1CCN(CO)C1Cl + Cl                        -36.8
NCC1CCN(CO)C1 = NCC1CCN(C=O)C1 + [H][H]                            0.5
CCC(C)n1cncn1 + C = CCC + CCn1cncn1                                6.5
CCC(C)n1cncn1 + C = CC + CCCn1cncn1                                5.9
CCC(C)n1cncn1 + ClCl = CC(CCCl)n1cncn1 + Cl                        -29.4
CCC(C)n1cncn1 + O[N+](=O)[O-] = CCC(C)n1ncnc1[N+](=O)[O-] + O      -20.7
CCC(C)n1cncn1 + ClCl = CCC(C)n1cnc(Cl)n1 + Cl                      -27.2
CCC(C)n1cncn1 + ClCl = CCC(C)n1ncnc1Cl + Cl                        -26.9
CCC(C)n1cncn1 + O[N+](=O)[O-] = CCC(C)n1cnc([N+](=O)[O-])n1 + O    -23.1
CCC(C)n1cncn1 + ClCl = CCC(CCl)n1cncn1 + Cl                        -27.6
O=CCNC(=O)CF + ClCl = O=CC(Cl)NC(=O)CF + Cl                        -27.8
O=CCNC(=O)CF + CN = CN=CCNC(=O)CF + O                              -6.3
O=CCNC(=O)CF + ClCl = O=CCNC(=O)C(F)Cl + Cl                        -26.8
O=CCNC(=O)CF + C = CC(=O)NCC=O + CF                                3.8
O=CCNC(=O)CF + [H][H] = O=C(CF)NCCO                                -18.7
O=CCNC(=O)CF + C = C=O + CCNC(=O)CF                                10.0
O=CCNC(=O)CF + O = O=C(CF)NCC(O)O                                  -9.5
O=CCNC(=O)CF + O = NCC=O + O=C(O)CF                                9.9